## Effects of one substituent, calculated (gas phase, 298.15 K, ±0.6 kcal/mol)

### Bond dissociation enthalpy

substituent: molecule; product; bond dissociation enthalpy (kcal/mol)
- cyclopropyl: CC(=O)CCc1cccc(C2CC2)c1; CC(=O)[CH]Cc1cccc(C2CC2)c1 + [H]; 92.4
- ethynyl: C#Cc1cccc(CCC(C)=O)c1; C#Cc1cccc(C[CH]C(C)=O)c1 + [H]; 92.1
- trifluoromethyl: CC(=O)CCc1cccc(C(F)(F)F)c1; CC(=O)[CH]Cc1cccc(C(F)(F)F)c1 + [H]; 92.3
- carboxy: CC(=O)CCc1cccc(C(=O)O)c1; CC(=O)[CH]Cc1cccc(C(=O)O)c1 + [H]; 92.3
- acetoxy: CC(=O)CCc1cccc(OC(C)=O)c1; CC(=O)[CH]Cc1cccc(OC(C)=O)c1 + [H]; 92.3
- nitro: CC(=O)CCc1cccc([N+](=O)[O-])c1; CC(=O)[CH]Cc1cccc([N+](=O)[O-])c1 + [H]; 92.5
- hydroxymethyl: CC(=O)CCc1cccc(CO)c1; CC(=O)[CH]Cc1cccc(CO)c1 + [H]; 91.9
- cyano: CC(=O)CCc1cccc(C#N)c1; CC(=O)[CH]Cc1cccc(C#N)c1 + [H]; 92.4
- formyl: CC(=O)CCc1cccc(C=O)c1; CC(=O)[CH]Cc1cccc(C=O)c1 + [H]; 92.2
- chloro: CC(=O)CCc1cccc(Cl)c1; CC(=O)[CH]Cc1cccc(Cl)c1 + [H]; 92.3
- methoxy: COc1cccc(CCC(C)=O)c1; COc1cccc(C[CH]C(C)=O)c1 + [H]; 91.7
- methoxycarbonyl: COC(=O)c1cccc(CCC(C)=O)c1; COC(=O)c1cccc(C[CH]C(C)=O)c1 + [H]; 92.2

- ethynyl: C#CCNc1cccc(C(C)(C)C)c1; C#CCNc1[c]c(C(C)(C)C)ccc1 + [H]; 111.1
- amino: CC(C)(C)c1cccc(NCN)c1; CC(C)(C)c1[c]c(NCN)ccc1 + [H]; 110.6
- dimethylamino: CN(C)CNc1cccc(C(C)(C)C)c1; CN(C)CNc1[c]c(C(C)(C)C)ccc1 + [H]; 111.3
- formyl: CC(C)(C)c1cccc(NCC=O)c1; CC(C)(C)c1[c]c(NCC=O)ccc1 + [H]; 111.3
- cyano: CC(C)(C)c1cccc(NCC#N)c1; CC(C)(C)c1[c]c(NCC#N)ccc1 + [H]; 110.8
- trifluoromethyl: CC(C)(C)c1cccc(NCC(F)(F)F)c1; CC(C)(C)c1[c]c(NCC(F)(F)F)ccc1 + [H]; 110.5
- methoxy: COCNc1cccc(C(C)(C)C)c1; COCNc1[c]c(C(C)(C)C)ccc1 + [H]; 111.9
- methylsulfonyl: CC(C)(C)c1cccc(NCS(C)(=O)=O)c1; CC(C)(C)c1[c]c(NCS(C)(=O)=O)ccc1 + [H]; 110.6
- chloro: CC(C)(C)c1cccc(NCCl)c1; CC(C)(C)c1[c]c(NCCl)ccc1 + [H]; 111.3
- isopropyl: CC(C)CNc1cccc(C(C)(C)C)c1; CC(C)CNc1[c]c(C(C)(C)C)ccc1 + [H]; 110.9
- aminomethyl: CC(C)(C)c1cccc(NCCN)c1; CC(C)(C)c1[c]c(NCCN)ccc1 + [H]; 111.2
- mercapto: CC(C)(C)c1cccc(NCS)c1; CC(C)(C)c1[c]c(NCS)ccc1 + [H]; 110.4

### Deprotonation enthalpy

substituent: molecule; product; deprotonation enthalpy (kcal/mol)
- phenyl: N#CC(N)Cc1ccccc1; N#C[C-](N)Cc1ccccc1; 372.2
- methoxymethyl: COCCC(N)C#N; COCC[C-](N)C#N; 374.5
- carbamoyl: N#CC(N)CC(N)=O; N#C[C-](N)CC(N)=O; 364.4
- 4-aminophenyl: N#CC(N)Cc1ccc(N)cc1; N#C[C-](N)Cc1ccc(N)cc1; 374.3
- 4-methylphenyl: Cc1ccc(CC(N)C#N)cc1; Cc1ccc(C[C-](N)C#N)cc1; 373.0
- 4-pyridyl: N#CC(N)Cc1ccncc1; N#C[C-](N)Cc1ccncc1; 366.6
- propynyl: CC#CCC(N)C#N; CC#CC[C-](N)C#N; 374.2
- methyl: CCC(N)C#N; CC[C-](N)C#N; 377.1
- methoxycarbonyl: COC(=O)CC(N)C#N; COC(=O)C[C-](N)C#N; 370.5
- cyano: N#CCC(N)C#N; N#CC[C-](N)C#N; 360.9
- 2-hydroxyethyl: N#CC(N)CCCO; N#C[C-](N)CCCO; 366.9
- amino: N#CC(N)CN; N#C[C-](N)CN; 372.5